Binding of pairs of molecules (calculated, gas phase, best geometry found, against the relaxed molecules far apart, ±0.004 eV)

pair	energy gained on contact (eV)	closest contact
acetylene, C#C with glyoxal, O=CC=O	0.127	H···O 3.12 Å
cyanide, [C-]#N with methane, C	0.125	N···H 2.40 Å
C[C@@H](O)CC#N with pyrrole, c1cc[nH]c1	0.381	N···H 2.26 Å
CC=N with furan, c1ccoc1	0.135	H···C 2.60 Å